Conformers, computed (isolated molecules, atoms numbered as in the SMILES, hydrogens last, from a machine-learned potential, ±0.4 kJ/mol)

**CO[C@H]1CC[C@H](c2ccccc2)C1=O**

conformer	shape	energy above the lowest (kJ/mol)
1	C1-O2-C3-C4 162°; C5-C6-C7-C8 5°	0.0
2	C1-O2-C3-C4 173°; C5-C6-C7-C8 173°	0.1
3	C1-O2-C3-C4 174°; C5-C6-C7-C8 -107°	3.4
4	C1-O2-C3-C4 71°; C5-C6-C7-C8 -69°	6.3
5	C1-O2-C3-C4 73°; C5-C6-C7-C8 6°	6.5

**CO[C@H]1CC[C@@H](c2ccccc2)C1=O**

conformer	shape	energy above the lowest (kJ/mol)
1	C1-O2-C3-C4 174°; C5-C6-C7-C8 62°	0.0
2	C1-O2-C3-C4 174°; C5-C6-C7-C8 1°	4.3
3	C1-O2-C3-C4 162°; C5-C6-C7-C8 -86°	7.5
4	C1-O2-C3-C4 163°; C5-C6-C7-C8 -170°	7.5
5	C1-O2-C3-C4 80°; C5-C6-C7-C8 -110°	10.6

**CO[C@H]1CC[C@@H](c2ccncc2)C1=O**

conformer	shape	energy above the lowest (kJ/mol)
1	C1-O2-C3-C4 173°; C5-C6-C7-C8 -118°	0.0
2	C1-O2-C3-C4 174°; C5-C6-C7-C8 -2°	3.2
3	C1-O2-C3-C4 163°; C5-C6-C7-C8 -171°	7.2
4	C1-O2-C3-C4 162°; C5-C6-C7-C8 93°	8.0
5	C1-O2-C3-C4 79°; C5-C6-C7-C8 -113°	10.5

**COC[C@H]1CC[C@@H](Br)C1=O**

conformer	shape	energy above the lowest (kJ/mol)
1	C1-O2-C3-C4 178°; O2-C3-C4-C5 65°	0.0
2	C1-O2-C3-C4 -172°; O2-C3-C4-C5 -54°	1.5
3	C1-O2-C3-C4 -174°; O2-C3-C4-C5 -54°	3.8
4	C1-O2-C3-C4 75°; O2-C3-C4-C5 61°	4.9
5	C1-O2-C3-C4 -107°; O2-C3-C4-C5 -53°	5.8

**COC[C@H]1CC[C@@H](C(C)=O)C1=O**

conformer	shape	energy above the lowest (kJ/mol)
1	C1-O2-C3-C4 -174°; O2-C3-C4-C5 -57°; C6-C7-C8-C9 -175°	0.0
2	C1-O2-C3-C4 -177°; O2-C3-C4-C5 -60°; C6-C7-C8-C9 170°	0.2
3	C1-O2-C3-C4 -179°; O2-C3-C4-C5 64°; C6-C7-C8-C9 -168°	1.4
4	C1-O2-C3-C4 -173°; O2-C3-C4-C5 -55°; C6-C7-C8-C9 -170°	4.8
5	C1-O2-C3-C4 -178°; O2-C3-C4-C5 65°; C6-C7-C8-C9 -162°	5.2

**COC[C@H]1CC[C@H](C)C1=O**

conformer	shape	energy above the lowest (kJ/mol)
1	C1-O2-C3-C4 -173°; O2-C3-C4-C5 -55°	0.0
2	C1-O2-C3-C4 -175°; O2-C3-C4-C5 -57°	0.1
3	C1-O2-C3-C4 178°; O2-C3-C4-C5 63°	2.5
4	C1-O2-C3-C4 -175°; O2-C3-C4-C5 -54°	6.1
5	C1-O2-C3-C4 74°; O2-C3-C4-C5 58°	7.3